Computed enthalpies of isomers (gas phase, 298.15 K)

C12H19NO3SSi (±0.03 eV)

isomer: ΔH relative to the lowest isomer listed (eV)
- CN(C)c1c(S)cc(C(=O)O)c([Si](C)(C)C)c1O: 0.000
- C[Si](C)(C)[C@@]1(NC(=O)Oc2ccsc2)CCOC1: 0.553
- C[Si](C)(C)c1cccc([N+](=O)[O-])c1CSCCO: 3.098

C4H10O3S (±0.016 eV)

- OCCC(O)(O)CS: 0.000
- CSC(O)(O)CCO: 0.246
- CS(=O)(=O)CCCO: 0.550

C5H9NO (±0.007 eV)

- N[C@@H]1C[C@H]1[C@H]1CO1: 0.000
- N[C@@H]1C[C@H]1[C@@H]1CO1: 0.014
- N[C@@H]1C[C@@H]1[C@H]1CO1: 0.032
- N[C@@H]1C[C@@H]1[C@@H]1CO1: 0.065

C16H10N4O4 (±0.04 eV)

- O=C(O)c1c[nH]nc1OC(=O)n1ccc2cc3cccnc3cc21: 0.000
- C#COC(=O)c1c2c(cc(Cc3nnc[nH]3)c1C(=O)C#N)OCC2: 4.076

C7H9Cl2N3OS (±0.01 eV)

- CN(C)[C@@]1(Cl)C[C@@H](Cl)c2nnsc2O1: 0.000
- CN(C)[C@@]1(Cl)C[C@H](Cl)c2nnsc2O1: 0.026

C13H16OS (±0.011 eV)

- CS[C@@H]1C[C@@H](c2ccccc2)CCC1=O: 0.000
- CS[C@@H]1C[C@H](c2ccccc2)CCC1=O: 0.089